Conformers, calculated (gas phase, atoms numbered as in the SMILES, hydrogens last, ±0.1 kcal/mol):

CC(=O)[C@@H]1C=C1Oc1ccccc1

conformer: shape | relative energy (kcal/mol)
- 1: C1-C2-C4-C5 31°; C5-C6-O7-C8 -3°; C6-O7-C8-C9 -8° | 0.00
- 2: C1-C2-C4-C5 32°; C5-C6-O7-C8 3°; C6-O7-C8-C9 12° | 0.01
- 3: C1-C2-C4-C5 -148°; C5-C6-O7-C8 -168°; C6-O7-C8-C9 -138° | 0.43
- 4: C1-C2-C4-C5 -150°; C5-C6-O7-C8 2°; C6-O7-C8-C9 12° | 0.94
- 5: C1-C2-C4-C5 26°; C5-C6-O7-C8 174°; C6-O7-C8-C9 32° | 1.02

CCO[C@@H]1CCCS[C@H]2CCC[C@@H]2C1

- 1: C1-C2-O3-C4 -177°; C2-O3-C4-C5 -156° | 0.00
- 2: C1-C2-O3-C4 -176°; C2-O3-C4-C5 -153° | 0.32
- 3: C1-C2-O3-C4 177°; C2-O3-C4-C5 -77° | 0.76
- 4: C1-C2-O3-C4 83°; C2-O3-C4-C5 -154° | 0.96
- 5: C1-C2-O3-C4 85°; C2-O3-C4-C5 -148° | 1.25

O=C(CC(=O)[C@@H]1C[C@H]2NCCCC[C@H]2CO1)c1snnc1Cl

- 1: O1-C2-C3-C4 -39°; C2-C3-C4-O5 123°; C3-C4-C6-C7 120°; O1-C2-C17-S18 16°; C4 on C6 equatorial; N9 on C8 axial; C13 on C14 equatorial | 0.00
- 2: O1-C2-C3-C4 -51°; C2-C3-C4-O5 126°; C3-C4-C6-C7 118°; O1-C2-C17-S18 -7°; C4 on C6 equatorial; N9 on C8 axial; C13 on C14 equatorial | 0.07
- 3: O1-C2-C3-C4 113°; C2-C3-C4-O5 -10°; C3-C4-C6-C7 111°; O1-C2-C17-S18 -7°; C4 on C6 equatorial; N9 on C8 axial; C13 on C14 equatorial | 0.16
- 4: O1-C2-C3-C4 144°; C2-C3-C4-O5 127°; C3-C4-C6-C7 133°; O1-C2-C17-S18 142°; C4 on C6 equatorial; N9 on C8 axial; C13 on C14 equatorial | 3.14
- 5: O1-C2-C3-C4 -112°; C2-C3-C4-O5 45°; C3-C4-C6-C7 160°; O1-C2-C17-S18 51°; C4 on C6 equatorial; N9 on C8 axial; C13 on C14 equatorial | 4.06

CC(=O)OCOC(=O)/C=C/c1ccc(C)cc1

- 1: C1-C2-O4-C5 -177°; C2-O4-C5-O6 81°; O4-C5-O6-C7 83°; C5-O6-C7-O8 3°; O6-C7-C9-C10 -180° | 0.00
- 2: C1-C2-O4-C5 -178°; C2-O4-C5-O6 82°; O4-C5-O6-C7 83°; C5-O6-C7-O8 2°; O6-C7-C9-C10 -178° | 0.01
- 3: C1-C2-O4-C5 -176°; C2-O4-C5-O6 82°; O4-C5-O6-C7 83°; C5-O6-C7-O8 3°; O6-C7-C9-C10 -180° | 0.02
- 4: C1-C2-O4-C5 -176°; C2-O4-C5-O6 175°; O4-C5-O6-C7 -80°; C5-O6-C7-O8 -1°; O6-C7-C9-C10 -178° | 0.95
- 5: C1-C2-O4-C5 -178°; C2-O4-C5-O6 82°; O4-C5-O6-C7 179°; C5-O6-C7-O8 -2°; O6-C7-C9-C10 179° | 1.00